Distorted molecules, calculated positions (Å), relaxed positions (Å), forces (eV/Å, ±0.009) and work on the way back, half of force times distance (eV). Atoms in the order of the SMILES, hydrogens last

**O=C(/C=C\c1ccncc1)CCl**

atom x y z x0 y0 z0 Fx Fy Fz work
O1 1.070 -0.467 1.724 0.929 -0.343 1.818 -1.211 5.229 -0.390 0.391
C2 1.127 0.850 1.565 1.230 0.788 1.503 6.434 -6.478 2.127 0.466
C3 0.536 1.606 0.559 0.522 1.599 0.488 1.485 4.872 1.814 -0.092
C4 -0.208 0.993 -0.284 -0.375 1.183 -0.421 -4.668 9.059 -3.063 1.460
C5 -0.819 -0.066 -0.728 -0.812 -0.176 -0.776 -0.536 -9.040 -3.213 0.572
C6 -2.119 -0.226 -1.326 -2.129 -0.360 -1.199 2.547 -5.421 0.463 0.380
C7 -2.605 -1.625 -1.703 -2.555 -1.629 -1.569 0.323 -0.128 1.352 0.099
N8 -1.820 -2.806 -1.556 -1.762 -2.701 -1.578 0.184 5.380 -0.714 0.296
C9 -0.453 -2.453 -1.285 -0.494 -2.511 -1.200 1.210 -3.173 1.766 0.142
C10 0.201 -1.309 -0.794 0.023 -1.290 -0.791 -9.134 1.290 -2.621 0.821
C11 2.506 1.369 2.193 2.363 1.485 2.237 -6.023 5.586 0.559 0.767
Cl12 3.568 2.250 1.162 3.529 2.181 1.084 0.449 -0.096 -0.683 0.021
H13 0.696 2.835 0.500 0.728 2.661 0.530 -0.306 -3.713 0.388 0.324
H14 -0.963 2.083 -0.882 -0.861 1.962 -0.997 2.158 -2.696 1.113 0.209
H15 -2.912 0.383 -1.152 -2.818 0.474 -1.230 -1.759 2.499 0.069 0.028
H16 -3.812 -1.705 -1.934 -3.578 -1.790 -1.881 3.476 -0.100 0.497 0.424
H17 0.145 -3.451 -1.147 0.143 -3.387 -1.221 -0.951 1.938 -0.654 0.087
H18 1.088 -1.093 -0.390 1.058 -1.215 -0.498 3.413 -0.197 1.051 -0.096
H19 2.982 0.777 2.871 2.881 0.765 2.860 1.021 -1.798 1.560 -0.049
H20 1.847 2.503 2.953 1.977 2.303 2.842 1.889 -3.015 -1.422 0.503

Sum of the work: 6.755 eV. Energy above the relaxed shape: 8.126 eV

**C/C(=C\C#N)c1ccco1**

atom x y z x0 y0 z0 Fx Fy Fz work
C1 -0.751 -1.640 -0.815 -0.751 -1.640 -0.815 -0.002 0.018 0.003 0.000
C2 -0.349 -0.718 0.293 -0.349 -0.718 0.293 -0.017 -0.021 0.035 0.000
C3 -0.523 -1.010 1.599 -0.523 -1.010 1.599 0.008 0.014 -0.020 0.000
C4 -1.110 -2.235 2.030 -1.110 -2.235 2.030 0.043 0.083 -0.030 0.000
N5 -1.584 -3.228 2.393 -1.584 -3.228 2.393 -0.041 -0.082 0.027 0.000
C6 0.253 0.538 -0.098 0.253 0.538 -0.098 -0.005 -0.010 0.048 0.000
C7 0.543 1.062 -1.324 0.543 1.062 -1.324 0.013 0.021 -0.062 0.000
C8 1.137 2.338 -1.088 1.137 2.338 -1.088 -0.025 -0.055 0.055 0.000
C9 1.162 2.494 0.259 1.162 2.494 0.259 -2.227 -5.043 -4.208 0.000
O10 0.628 1.411 0.879 0.628 1.411 0.879 -0.026 -0.072 -0.065 0.000
H11 -1.182 -2.556 -0.423 -1.182 -2.556 -0.423 -0.003 -0.007 -0.002 0.000
H12 0.113 -1.893 -1.428 0.113 -1.893 -1.428 0.008 -0.009 -0.007 0.000
H13 -1.484 -1.157 -1.461 -1.484 -1.157 -1.461 -0.001 -0.002 -0.002 0.000
H14 -0.219 -0.316 2.368 -0.219 -0.316 2.368 -0.002 -0.001 -0.001 0.000
H15 0.357 0.594 -2.274 0.357 0.594 -2.274 -0.003 -0.007 0.008 0.000
H16 1.497 3.041 -1.817 1.497 3.041 -1.817 -0.002 0.003 -0.012 0.000
H17 1.466 3.184 0.826 1.508 3.278 0.904 2.282 5.170 4.232 0.456

Sum of the work: 0.456 eV. Energy above the relaxed shape: 0.405 eV

**N[C@H](C=O)/C=C/F**

atom x y z x0 y0 z0 Fx Fy Fz work
N1 0.651 0.110 1.625 0.656 0.103 1.611 -0.667 0.577 0.002 -0.004
C2 0.140 0.352 0.289 0.186 0.356 0.267 2.433 0.704 -0.889 0.067
C3 -0.955 1.331 0.272 -0.966 1.342 0.310 -0.589 0.262 1.096 0.026
O4 -1.282 1.931 1.260 -1.252 1.989 1.285 -0.162 0.630 0.594 0.023
C5 -0.278 -0.893 -0.345 -0.245 -0.913 -0.403 0.720 -2.330 -4.257 0.159
C6 0.220 -1.236 -1.637 0.222 -1.269 -1.590 -1.992 0.978 5.265 0.106
F7 -0.178 -2.351 -2.191 -0.174 -2.395 -2.198 -0.204 -0.828 -0.816 0.021
H8 1.617 -0.108 1.544 1.623 -0.184 1.618 0.762 -0.348 0.114 0.020
H9 0.577 0.961 2.176 0.547 0.935 2.178 -0.132 -0.125 -0.064 0.004
H10 0.950 0.831 -0.419 0.925 0.851 -0.386 -1.223 -0.624 0.967 0.025
H11 -1.520 1.459 -0.629 -1.520 1.450 -0.638 -0.218 0.008 -1.088 0.005
H12 -1.019 -1.570 0.135 -0.952 -1.544 0.118 0.685 0.650 -0.351 0.034
H13 0.968 -0.697 -2.152 0.949 -0.719 -2.170 0.586 0.445 -0.571 -0.005

Sum of the work: 0.479 eV. Energy above the relaxed shape: 0.505 eV